Bonds broken and formed, calculated (isolated molecules, 298.15 K, bond dissociation enthalpies in kJ/mol, from a machine-learned potential, ±1.9 kJ/mol)

COCN=[N+]=[N-] + C → COC(C)N=[N+]=[N-] + [H][H]
Broken: C-H in COCN=[N+]=[N-] 382, C-H in C 438
Formed: C-C in COC(C)N=[N+]=[N-] 355, H-H in [H][H] 435
ΔH = 820 - 790 = 30 kJ/mol

NCc1cncnn1 + Br → NCBr + c1cnncn1
Broken: C-C in NCc1cncnn1 395, Br-H in Br 365
Formed: C-Br in NCBr 285, C-H in c1cnncn1 456
ΔH = 760 - 741 = 19 kJ/mol